# Bond strengths of CN(C)N1CCC(C(=O)O)CC1, computed (isolated molecules, 298.15 K, machine-learned potential, ±2 kJ/mol)

| bond | radicals formed | bond dissociation enthalpy (kJ/mol) |
| --- | --- | --- |
| C-O | CN(C)N1CCC([C]=O)CC1 + [OH] | 456.8 |
| O-H | CN(C)N1CCC(C([O])=O)CC1 + [H] | 456.3 |
| C-H | CN(C)N1C[CH]C(C(=O)O)CC1 + [H] | 422.7 |
| C-H | CN(C)N1[CH]CC(C(=O)O)CC1 + [H] | 389.3 |
| C-H | [CH2]N(C)N1CCC(C(=O)O)CC1 + [H] | 387.3 |
| C-C | CN(C)N1CC[CH]CC1 + O=[C]O | 385.2 |
| C-H | CN(C)N1CC[C](C(=O)O)CC1 + [H] | 380.4 |
| C-N | [CH3] + C[N]N1CCC(C(=O)O)CC1 | 267.8 |
| N-N | C[N]C + O=C(O)C1CC[N]CC1 | 243.4 |